Conformers of O=S(=O)(Nc1ccncn1)[C@H]1CCNCS1, calculated (isolated molecules, atoms numbered as in the SMILES, hydrogens last, ±0.4 kJ/mol)

conformer,shape,energy above the lowest (kJ/mol)
1,O1-S2-N4-C5 149°; S2-N4-C5-C6 14°; O1-S2-C11-C12 36°; S2 on C11 axial,0.0
2,O1-S2-N4-C5 -147°; S2-N4-C5-C6 -13°; O1-S2-C11-C12 60°; hydrogen bond N14-H···O3 2.24 Å,7.2
3,O1-S2-N4-C5 46°; S2-N4-C5-C6 -167°; O1-S2-C11-C12 59°; hydrogen bond N14-H···O3 2.21 Å,9.8
4,O1-S2-N4-C5 39°; S2-N4-C5-C6 -40°; O1-S2-C11-C12 169°; hydrogen bond N14-H···N10 2.24 Å,10.5
5,O1-S2-N4-C5 -20°; S2-N4-C5-C6 157°; O1-S2-C11-C12 -57°; S2 on C11 axial,10.8